**Calculated geometry (gas phase, Å, at the energy minimum)**

23
C8H12ClOP
H 2.9973 -1.8780 1.4491
H 3.3538 -1.0415 -1.2258
P 1.9136 0.0029 0.3991
C -0.4850 1.2891 0.8246
Cl -2.1341 -1.5768 -2.6837
H 1.6987 -1.6094 -1.4719
H -1.7467 0.5513 -1.7534
C -1.9172 1.5358 0.8780
H 1.6385 -1.3043 2.4217
C 0.1023 0.2216 0.2511
C 2.3084 -0.7344 -1.2406
H 2.1943 0.0120 -2.0258
H 1.3298 -2.3140 0.9959
C -1.1656 -0.3639 -1.8480
C -0.6968 -0.8136 -0.4741
H -3.5047 2.7930 1.4806
O -0.8928 -1.9223 -0.0379
H -2.5809 0.7858 0.4627
H -0.2888 -0.1401 -2.4542
C 1.9645 -1.5309 1.4082
C -2.4382 2.6323 1.4426
H -1.8004 3.3881 1.8815
H 0.1500 2.0173 1.3203
SMILES: C=C/C=C(\C(=O)CCl)P(C)C

17
C6H10O
H 1.4875 0.5590 0.8947
C 0.9873 -1.3393 0.0302
C 0.5920 -0.0341 0.7035
C 1.8509 -1.1674 -1.1874
C -1.8448 0.4027 -0.0510
H 0.1038 -1.9111 -0.2706
C -0.3874 0.7647 -0.1153
H 1.5432 -1.9923 0.7110
C -1.3514 1.6801 0.5768
H -1.3105 1.7220 1.6556
O 2.2873 -0.1107 -1.5757
H 0.1397 -0.2591 1.6720
H -1.6074 2.6110 0.0956
H 2.0914 -2.0998 -1.7307
H -2.4370 0.4756 -0.9500
H -2.1275 -0.4000 0.6157
H -0.0173 1.0986 -1.0744
SMILES: O=CCCC1CC1

36
C14H18N4
C -2.1705 -2.0749 -1.4675
C 0.7543 3.3007 0.7241
C 1.1992 -0.5466 1.4022
H 1.9274 1.5579 -0.9169
C 0.3920 0.7338 1.1998
H 1.9880 -0.5903 0.6458
C 2.0682 3.5612 -0.0438
C -0.2972 -2.0271 0.0144
H 1.5676 -2.4156 -1.0141
C 0.4944 -2.3117 -1.1411
H 0.4690 4.0033 1.5041
H -2.3295 -1.7039 0.6493
N -3.5104 -1.9584 -1.6612
H -0.0847 3.1688 0.0388
H 3.3500 1.6971 0.1357
H -0.2049 0.9176 3.2708
N -1.7889 -2.5039 -3.7790
H 1.7013 -0.4984 2.3725
H -0.3705 -1.8506 2.1314
H 1.0441 -2.6878 1.5249
H -1.4262 0.1475 2.2569
C 2.3295 2.0396 -0.0235
C 0.3797 -1.8409 1.3410
C -1.2941 -2.3493 -2.5351
H 2.7887 4.0932 0.5752
H 1.8541 2.0250 2.1021
C -0.6653 0.9272 2.2805
N -3.9742 -2.1071 -2.8662
H -3.5453 -2.4869 -4.8438
C -1.6467 -1.9130 -0.1639
H -1.1731 1.8833 2.1560
N 0.0491 -2.4715 -2.3628
C -3.0917 -2.3740 -3.8696
H -0.1115 0.6768 0.2269
H 2.0025 4.0514 -1.0120
C 1.3256 1.9277 1.1482
SMILES: C[C@H](CCc1cnc2ncnnc2c1)C1CCC1

43
C14H22N4O2S
C 1.4972 -0.0624 -1.3769
H -2.5436 1.1517 2.0721
H -1.6904 -3.4510 1.2443
C -2.2884 -2.8003 0.5998
H -0.6277 2.2186 1.4500
H 2.0655 2.8862 1.1982
H 1.0407 0.8382 -1.7882
H -1.3034 0.3092 -0.1096
C -2.6919 -1.5576 1.3771
N 3.3589 0.8178 -2.6641
C 0.3295 2.0391 0.9699
H 4.2855 0.7400 -3.0422
C -0.2605 -1.5578 -0.2572
H -1.1438 -3.2908 -1.1711
C -1.4741 -2.4069 -0.6208
C 0.5912 0.5156 0.9367
C 0.2584 2.6594 -0.3954
H 2.5867 0.9465 0.2071
H -2.1068 -1.8288 -1.3037
N -0.8401 2.7086 -1.1247
O 3.3142 -1.3969 -2.2228
H 0.8282 0.2820 1.9786
C 2.7976 -0.2998 -2.1286
H -1.1047 0.9937 3.0921
H -3.3622 -0.9436 0.7652
H -0.1854 -1.0041 -2.3317
O 1.2976 2.7125 1.7500
C -1.4815 -0.7163 1.7768
S -0.4154 3.3874 -2.5288
C -1.9371 0.4494 2.6482
H -2.5542 0.0788 3.4668
N 1.1752 3.6223 -2.1586
H -0.8241 -1.3527 2.3842
C -0.6610 -0.3048 0.5382
C 1.8300 0.1652 0.1020
H -3.1701 -3.3703 0.3032
H 2.9923 1.7311 -2.4663
N 1.3941 3.1782 -0.9598
H 0.3814 -2.1585 0.3994
H -3.2495 -1.8323 2.2751
H 2.2844 -0.7497 0.4849
C 0.5227 -1.2320 -1.5309
H 1.0844 -2.1146 -1.8383
SMILES: C[C@H]1CCC[C@H]2C[C@H](C(N)=O)C[C@@H]([C@@H](O)c3nnsn3)[C@@H]21

43
C14H22N4O2S
C 0.2225 -3.2510 1.4644
C -0.2092 0.6918 -0.1352
H 2.1649 -3.3877 0.7953
H -1.1434 1.4875 -2.8216
C 1.5106 -0.1960 -1.8005
H -1.8292 -1.6851 1.7014
N 3.2618 0.7657 -0.3632
H 0.6610 0.8497 0.5163
H 0.7059 -2.4996 -1.0406
H -1.0051 -2.2213 -0.7767
H -1.8185 2.9935 -2.2290
N 1.4470 -3.8319 1.3425
H 1.5063 -4.8210 1.5047
H 1.1230 -1.3533 1.1986
S 4.4021 0.2332 0.6500
H -0.5747 -0.3369 -1.9781
C 0.1653 -1.8196 0.9564
C -1.8110 1.3284 1.7303
N 4.0896 -1.3774 0.4551
H -2.9720 2.5339 0.3689
H -0.0549 3.2352 0.9314
H -2.3784 3.4065 1.7666
H -0.6763 -0.7198 2.5947
H -2.2061 -0.0284 0.1251
H -2.4322 1.4594 -1.6248
C -0.8892 3.0881 0.2386
C 0.1352 -0.4172 -1.1496
H 0.4496 2.3995 -1.2588
C -0.0084 -1.8303 -0.5617
H 1.5512 0.8212 -2.1962
C -1.3595 0.2268 0.7727
H -1.0084 1.4953 2.4573
H -1.0692 4.0475 -0.2505
C -2.1108 2.6454 1.0322
N 3.1105 -1.5193 -0.3814
C 2.6540 -0.3071 -0.8343
O 1.7711 -1.1364 -2.8293
H -2.6756 0.9765 2.2976
H 1.0260 -1.1220 -3.4346
C -1.5287 1.9852 -1.9324
C -0.9698 -1.0244 1.5874
O -0.7399 -3.8366 1.9243
C -0.4870 2.0518 -0.8133
SMILES: C[C@H]1CCC[C@@H]2C[C@@H](C(N)=O)C[C@H]([C@H](O)c3nnsn3)[C@H]21

18
C7H6F4O
H 0.6997 0.7509 -2.1094
C 0.1744 1.8351 1.8386
C -0.3115 -0.2141 0.3335
C 0.0041 -0.8621 -0.8094
H 0.6112 -2.1767 -3.0351
C 0.7952 -1.1116 -3.0854
H -0.7274 -2.0628 1.3035
F -0.8454 1.6894 2.6855
C -0.8137 -0.9974 1.5070
O -0.2741 2.0340 -0.4767
H -0.1206 -1.9408 -0.8037
F -2.1583 -0.7139 1.7159
C -0.1725 1.2588 0.4415
H 1.1896 -0.7167 -4.0094
F 0.4746 3.1165 1.7624
H -0.2876 -0.7636 2.4298
F 1.2296 1.1878 2.3534
C 0.5328 -0.3129 -2.0419
SMILES: C=C/C=C(/CF)C(=O)C(F)(F)F